Distorted molecules: computed positions (nm) and forces (kJ/mol/nm, ±9); atoms in the order of the SMILES, hydrogens last

CC(C)/C=C/[C@H](O)c1ccc(N)cc1

Energy above the relaxed shape: 55.0 kJ/mol

atom x y z Fx Fy Fz
C1 -0.3762 -0.2103 0.1125 -192 312 -306
C2 -0.2949 -0.0850 0.0808 317 1011 -392
C3 -0.3665 0.0183 -0.0148 -5108 -7580 1524
C4 -0.1633 -0.1216 0.0191 57 -68 126
C5 -0.0438 -0.0907 0.0697 19 -15 -17
C6 0.0862 -0.1275 0.0046 -7 36 8
O7 0.1618 -0.2139 0.0890 -8 -18 4
C8 0.1697 -0.0050 -0.0243 5 -24 6
C9 0.1267 0.0857 -0.1210 12 16 8
C10 0.1992 0.2005 -0.1490 -4 -16 -9
C11 0.3179 0.2273 -0.0803 3 28 -4
N12 0.3884 0.3459 -0.1040 49 3 -2
C13 0.3609 0.1370 0.0166 -11 -27 22
C14 0.2876 0.0221 0.0443 3 22 -14
H15 -0.4718 -0.1839 0.1577 -23 -15 12
H16 -0.3967 -0.2664 0.0212 -12 -24 -2
H17 -0.3226 -0.2758 0.1811 35 80 -22
H18 -0.2748 -0.0316 0.1740 63 -76 79
H19 -0.4689 0.0349 0.0321 1210 368 -540
H20 -0.3174 0.0985 -0.0332 3094 4965 -1110
H21 -0.3935 -0.0425 -0.1073 538 1038 675
H22 -0.1682 -0.1763 -0.0748 1 -7 -19
H23 -0.0360 -0.0357 0.1630 2 -5 2
H24 0.0645 -0.1781 -0.0901 -2 -8 -12
H25 0.1029 -0.2842 0.1172 8 16 -6
H26 0.0347 0.0668 -0.1749 -14 -7 -11
H27 0.1640 0.2700 -0.2241 2 0 2
H28 0.4863 0.3402 -0.0809 -46 4 -10
H29 0.3757 0.3830 -0.1967 -1 -4 9
H30 0.4523 0.1568 0.0711 8 2 -3
H31 0.3225 -0.0474 0.1190 1 -8 3

CCCON=O

Energy above the relaxed shape: 91.9 kJ/mol

atom x y z Fx Fy Fz
C1 -0.1131 0.0030 0.0633 -6876 -1775 -226
C2 -0.0753 -0.0059 -0.0772 1620 294 -937
C3 0.0707 0.0339 -0.0806 509 2 -823
O4 0.1507 -0.0611 -0.0085 -53 27 -37
N5 0.1964 -0.0038 0.1125 21 -8 7
O6 0.2590 -0.0811 0.1746 -5 2 -4
H7 -0.1247 0.0972 0.1066 638 1509 575
H8 -0.0833 -0.0727 0.1287 1198 -831 873
H9 -0.2398 -0.0285 0.0616 2981 751 164
H10 -0.0857 -0.1056 -0.1202 -62 1 209
H11 -0.1296 0.0626 -0.1427 -76 15 224
H12 0.1094 0.0349 -0.1823 146 30 -11
H13 0.0861 0.1321 -0.0357 -39 -17 -16

CC(=O)O/C=C/c1cccc(-c2cccs2)c1

Energy above the relaxed shape: 144.8 kJ/mol

atom x y z Fx Fy Fz
C1 -0.2860 -0.3732 -0.3370 -3965 -737 -2321
C2 -0.2583 -0.2778 -0.2371 4101 2072 311
O3 -0.3290 -0.2069 -0.1778 -1681 997 1414
O4 -0.1114 -0.2579 -0.2267 -2649 -2327 -1713
C5 -0.0670 -0.1706 -0.1392 2799 466 646
C6 0.0690 -0.1615 -0.1242 -952 834 638
C7 0.1329 -0.0615 -0.0289 -2060 -2052 -1847
C8 0.2640 -0.0822 -0.0057 1995 -364 956
C9 0.3267 0.0021 0.0820 3356 504 1666
C10 0.2625 0.1073 0.1507 3570 -1412 -850
C11 0.1369 0.1287 0.1176 -3940 1407 615
C12 0.0623 0.2413 0.1800 -862 -2032 -873
C13 -0.0733 0.2441 0.2065 695 919 18
C14 -0.1086 0.3682 0.2646 -477 640 629
C15 -0.0048 0.4547 0.2844 1294 382 -150
S16 0.1443 0.3796 0.2226 -660 1819 966
C17 0.0686 0.0414 0.0348 -1240 441 -1261
H18 -0.2488 -0.4665 -0.3115 827 -1702 237
H19 -0.4015 -0.3815 -0.3480 1847 12 507
H20 -0.2578 -0.3453 -0.4378 682 199 120
H21 -0.1418 -0.1163 -0.0870 -277 558 466
H22 0.1364 -0.2309 -0.1813 -820 867 627
H23 0.3152 -0.1702 -0.0426 57 245 -267
H24 0.4394 -0.0107 0.1057 -1940 -7 -484
H25 0.3184 0.1736 0.2141 92 -11 248
H26 -0.1458 0.1681 0.1854 88 -349 -77
H27 -0.2082 0.3949 0.2978 -6 -146 -124
H28 -0.0010 0.5568 0.3297 -147 -1236 -559
H29 -0.0330 0.0643 0.0011 270 12 464

COC(N)(CB(O)O)OC

Energy above the relaxed shape: 33.5 kJ/mol

atom x y z Fx Fy Fz
C1 0.0174 -0.1670 -0.1623 1149 123 -1190
O2 0.0254 -0.0367 -0.1030 -206 -615 -2694
C3 -0.0038 -0.0305 0.0272 -707 96 2077
N4 -0.1339 -0.0891 0.0630 347 231 -2057
C5 -0.0042 0.1156 0.0651 1900 836 -1103
B6 -0.1114 0.2000 -0.0117 -463 479 262
O7 -0.0904 0.3345 -0.0269 -251 149 -324
O8 -0.2290 0.1491 -0.0534 -516 -620 -152
O9 0.0889 -0.1078 0.0980 206 -499 947
C10 0.2218 -0.0670 0.0877 1180 50 891
H11 0.0768 -0.2395 -0.1051 -251 184 -72
H12 0.0632 -0.1608 -0.2667 -632 147 1436
H13 -0.0850 -0.2013 -0.1734 -162 67 98
H14 -0.1536 -0.0725 0.1580 -65 33 1168
H15 -0.1287 -0.1882 0.0451 -132 -163 271
H16 -0.0152 0.1242 0.1712 -79 146 725
H17 0.0971 0.1633 0.0374 -1365 -832 520
H18 -0.1660 0.3772 -0.0706 463 -335 286
H19 -0.2367 0.0538 -0.0315 221 486 -110
H20 0.2850 -0.1443 0.1351 -452 219 -284
H21 0.2533 -0.0554 -0.0147 77 87 -416
H22 0.2432 0.0264 0.1429 -263 -268 -277